**Calculated isomers (gas phase, 298.15 K)**

C13H20BrN7O3 (±0.3 kcal/mol):

| isomer | ΔH relative to the lowest isomer listed (kcal/mol) |
| --- | --- |
| CC(=O)N[C@@]1(Oc2ccnnc2NN)NC[C@@H](Br)CC[C@@H]1/C=N/O | 0.0 |
| CC(=O)N[C@@]1(Oc2ccnnc2NN)NC[C@@H](Br)CC[C@H]1/C=N/O | 2.9 |
| CC(=O)N[C@@]1(Oc2ccnnc2NN)NC[C@@H](Br)CC[C@@H]1/C=N\O | 3.5 |
| CC(=O)N[C@@]1(Oc2ccnnc2NN)NC[C@H](Br)CC[C@@H]1/C=N/O | 3.8 |

C8H15N (±0.19 kcal/mol):

| isomer | ΔH relative to the lowest isomer listed (kcal/mol) |
| --- | --- |
| C=C(C)[C@@H]1C[C@H]1N(C)C | 0.0 |
| C=C(C)[C@@H]1C[C@@H]1N(C)C | 1.2 |

C9H19NO3 (±0.2 kcal/mol):

| isomer | ΔH relative to the lowest isomer listed (kcal/mol) |
| --- | --- |
| CCOCO[C@@H]1CC[C@H](O)C[C@@H]1N | 0.0 |
| CCOCO[C@@H]1CC[C@@H](O)C[C@H]1N | 1.5 |
| CCOCO[C@@H]1CC[C@@H](O)C[C@@H]1N | 2.7 |
| CCOCO[C@@H]1CC[C@H](O)C[C@H]1N | 3.4 |

C11H12BClO3 (±0.3 kcal/mol):

| isomer | ΔH relative to the lowest isomer listed (kcal/mol) |
| --- | --- |
| C=CO[C@@H](/C=C/c1ccc(Cl)cc1)B(O)O | 0.0 |
| C=CO[C@@H](/C=C\c1ccc(Cl)cc1)B(O)O | 0.7 |

C7H11NO4 (±0.2 kcal/mol):

| isomer | ΔH relative to the lowest isomer listed (kcal/mol) |
| --- | --- |
| CC(=O)[C@@H]1CCC[C@@H]([N+](=O)[O-])O1 | 0.0 |
| CC(=O)[C@@H]1CCC[C@H]([N+](=O)[O-])O1 | 2.2 |

C5H13ClOSi (±0.4 kcal/mol):

| isomer | ΔH relative to the lowest isomer listed (kcal/mol) |
| --- | --- |
| CC(C)(C)CO[SiH2]Cl | 0.0 |
| C[Si](C)(C)C[C@@H](O)Cl | 29.9 |
| C[Si](C)(C)[C@@H](Cl)CO | 34.5 |
| C[Si](C)(C)[C@@H](O)CCl | 36.6 |
| C[Si](C)(C)COCCl | 45.7 |
| OCC[C@@H](Cl)CC[SiH3] | 63.4 |
| OCCCC[C@@H]([SiH3])Cl | 67.9 |
| COCCC[C@@H]([SiH3])Cl | 76.3 |

C14H11ClO (±0.7 kcal/mol):

| isomer | ΔH relative to the lowest isomer listed (kcal/mol) |
| --- | --- |
| O=Cc1cccc(Cc2ccc(Cl)cc2)c1 | 0.0 |
| Clc1ccc(C2=C[C@@H](c3ccco3)C2)cc1 | 42.2 |
| Clc1ccc(C=C=CCc2ccco2)cc1 | 48.3 |

C7H11NO4S (±0.6 kcal/mol):

| isomer | ΔH relative to the lowest isomer listed (kcal/mol) |
| --- | --- |
| CC(=O)NCC(=O)SCCC(=O)O | 0.0 |
| CC(=O)NCSC(=O)COC(C)=O | 8.7 |
| CC(=O)NCC(=O)SCOC(C)=O | 12.2 |
| CS(=O)(=O)[C@@H]1CCN(C=O)C(=O)C1 | 21.2 |
| C[S@@](=O)[C@H]1C(=O)NC(=O)[C@@H]1CCO | 21.2 |
| COC(=O)COC(=S)CNC(C)=O | 28.3 |
| CS(=O)(=O)N1CC[C@@H](C=O)CC1=O | 34.0 |
| COC[C@@H]1C(=O)NC(=O)[C@H]1[S@](C)=O | 34.6 |